## Computed heats of reaction (gas phase, 298.15 K, from a machine-learned potential, ±0.5 kcal/mol)

reaction	reaction enthalpy (kcal/mol)
CC(S)CCBr + C (methane) = CCCBr + CCS	5.2
CC(S)CCBr = C=CC(C)S + Br (hydrogen bromide)	17.5
CC(S)CCBr + ClCl (chlorine) = CC(S)C(Cl)CBr + Cl (hydrogen chloride)	-30.2
CC(S)CCBr + Cl (hydrogen chloride) = CC(S)CCCl + Br (hydrogen bromide)	2.2